Electron affinities of radicals (computed, gas phase, 298.15 K, machine-learned potential, ±2 kJ/mol):

radical,anion,electron affinity (kJ/mol)
O=[N+]([O-])C1=C[N]C(C(F)(F)F)=N1,O=[N+]([O-])c1c[n-]c(C(F)(F)F)n1,429